**Bond dissociation enthalpies (computed, isolated molecules, 298.15 K, ±2 kJ/mol)**

CCc1c(C)cccc1C

{"bond": "C-H", "radicals_formed": "CCc1c(C)c[c]cc1C + [H] (hydrogen atom)", "bond_dissociation_enthalpy_kj_per_mol": 471}
{"bond": "C-H", "radicals_formed": "CCc1c(C)[c]ccc1C + [H] (hydrogen atom)", "bond_dissociation_enthalpy_kj_per_mol": 470}
{"bond": "C-C", "radicals_formed": "CCc1[c]cccc1C + [CH3] (methyl radical)", "bond_dissociation_enthalpy_kj_per_mol": 425}
{"bond": "C-H", "radicals_formed": "[CH2]Cc1c(C)cccc1C + [H] (hydrogen atom)", "bond_dissociation_enthalpy_kj_per_mol": 424}
{"bond": "C-C", "radicals_formed": "[CH2]C (ethyl radical) + Cc1[c]c(C)ccc1", "bond_dissociation_enthalpy_kj_per_mol": 421}
{"bond": "C-H", "radicals_formed": "C[CH]c1c(C)cccc1C + [H] (hydrogen atom)", "bond_dissociation_enthalpy_kj_per_mol": 382}
{"bond": "C-H", "radicals_formed": "[CH2]c1cccc(C)c1CC + [H] (hydrogen atom)", "bond_dissociation_enthalpy_kj_per_mol": 375}
{"bond": "C-C", "radicals_formed": "[CH3] (methyl radical) + [CH2]c1c(C)cccc1C", "bond_dissociation_enthalpy_kj_per_mol": 318}

CCc1c(C)cccc1C#N

{"bond": "C-C", "radicals_formed": "CCc1[c]cccc1C + [C]#N", "bond_dissociation_enthalpy_kj_per_mol": 563}
{"bond": "C-H", "radicals_formed": "CCc1c(C#N)[c]ccc1C + [H] (hydrogen atom)", "bond_dissociation_enthalpy_kj_per_mol": 479}
{"bond": "C-H", "radicals_formed": "CCc1c(C)c[c]cc1C#N + [H] (hydrogen atom)", "bond_dissociation_enthalpy_kj_per_mol": 474}
{"bond": "C-H", "radicals_formed": "CCc1c(C)[c]ccc1C#N + [H] (hydrogen atom)", "bond_dissociation_enthalpy_kj_per_mol": 471}
{"bond": "C-C", "radicals_formed": "[CH2]C (ethyl radical) + Cc1[c]c(C#N)ccc1", "bond_dissociation_enthalpy_kj_per_mol": 437}
{"bond": "C-C", "radicals_formed": "CCc1[c]cccc1C#N + [CH3] (methyl radical)", "bond_dissociation_enthalpy_kj_per_mol": 432}
{"bond": "C-H", "radicals_formed": "[CH2]Cc1c(C)cccc1C#N + [H] (hydrogen atom)", "bond_dissociation_enthalpy_kj_per_mol": 428}
{"bond": "C-H", "radicals_formed": "C[CH]c1c(C)cccc1C#N + [H] (hydrogen atom)", "bond_dissociation_enthalpy_kj_per_mol": 381}
{"bond": "C-H", "radicals_formed": "[CH2]c1cccc(C#N)c1CC + [H] (hydrogen atom)", "bond_dissociation_enthalpy_kj_per_mol": 378}
{"bond": "C-C", "radicals_formed": "[CH3] (methyl radical) + [CH2]c1c(C)cccc1C#N", "bond_dissociation_enthalpy_kj_per_mol": 322}